Distorted molecules: calculated positions (Å), displacements from the relaxed shape (Å), forces (eV/Å, ±0.009) and work on the way back, half of force times distance (eV); atoms in the order of the SMILES, hydrogens last

COC/C=C(/O)CCCl:

20
positions, displacements, forces, work
C -0.008 2.612 -0.794 -0.007 -0.055 -0.003 1.398 1.365 -0.864 0.041
O -0.676 2.539 0.396 0.023 0.003 -0.030 -0.667 -0.647 1.723 0.034
C -0.499 1.284 1.036 -0.002 0.020 0.013 -1.301 -1.318 -0.917 0.018
C -1.263 0.177 0.192 -0.062 0.012 -0.101 2.714 2.381 2.927 0.218
C -0.637 -0.859 -0.318 -0.016 0.014 -0.003 -0.699 -0.219 -0.464 -0.005
O -1.367 -1.784 -0.966 -0.031 0.090 -0.045 2.318 -2.134 -1.214 0.105
C 0.806 -1.152 -0.410 -0.034 0.010 0.022 0.766 -0.410 0.063 0.014
C 1.296 -2.372 0.383 0.025 -0.032 -0.041 -4.013 2.439 1.873 0.128
Cl 1.173 -1.935 2.175 0.004 0.012 0.010 0.185 -0.304 -0.554 0.004
H 1.098 2.500 -0.645 0.020 -0.054 -0.007 -0.615 0.206 -0.110 0.011
H -0.286 1.883 -1.550 0.043 -0.046 -0.023 -0.397 -0.195 -0.019 0.004
H -0.238 3.639 -1.141 -0.035 -0.025 0.030 0.433 -0.651 -0.254 0.003
H 0.562 1.019 1.095 -0.010 -0.038 -0.020 -0.053 0.188 0.129 0.005
H -0.921 1.325 2.069 -0.020 -0.030 0.039 0.298 0.205 -0.910 0.024
H -2.300 0.235 0.313 -0.016 0.005 0.039 -1.476 -0.028 -0.404 -0.004
H -2.272 -1.707 -0.839 0.001 0.001 -0.050 -2.319 0.542 0.519 0.014
H 1.361 -0.264 -0.160 -0.072 0.024 0.020 0.358 0.081 0.122 0.011
H 1.046 -1.416 -1.426 0.001 0.005 0.048 -0.069 0.125 -0.716 0.017
H 0.590 -3.163 0.270 -0.044 0.040 0.013 -0.074 -0.743 -0.212 0.015
H 2.259 -2.609 0.234 -0.046 -0.002 0.004 3.217 -0.883 -0.718 0.075

Sum of the work: 0.731 eV. Energy above the relaxed shape: 0.733 eV

COc1ccc(/C=C\C=C/P(C)C)cc1:

32
positions, displacements, forces, work
C -0.560 -5.063 -2.497 0.000 0.000 0.000 0.003 -0.004 0.038 0.000
O -0.910 -5.018 -1.127 0.000 0.000 0.000 0.001 0.011 -0.016 0.000
C -0.960 -3.791 -0.547 0.000 0.000 0.000 0.006 -0.021 -0.009 0.000
C -1.314 -3.771 0.804 0.000 0.000 0.000 -0.019 -0.007 0.033 0.000
C -1.393 -2.570 1.481 0.000 0.000 0.000 0.012 0.033 -0.005 0.000
C -1.105 -1.351 0.847 0.000 0.000 0.000 -0.004 -0.034 0.006 0.000
C -1.201 -0.104 1.613 0.000 0.000 0.000 -0.034 -0.031 0.002 0.000
C -0.438 1.000 1.493 0.000 0.000 0.000 0.020 0.054 0.018 0.000
C 0.729 1.145 0.640 0.000 0.000 0.000 -0.039 -0.003 0.019 0.000
C 1.362 2.308 0.392 0.000 0.000 0.000 0.002 0.006 0.009 0.000
P 0.825 3.930 1.009 0.000 0.000 0.000 0.089 0.020 -0.102 0.000
C 2.468 4.749 1.090 0.000 0.000 0.000 1.142 -0.273 -1.996 0.000
C 0.236 4.653 -0.579 0.000 0.000 0.000 -0.026 -0.035 0.019 0.000
C -0.781 -1.390 -0.508 0.000 0.000 0.000 0.006 -0.018 -0.029 0.000
C -0.702 -2.595 -1.207 0.000 0.000 0.000 -0.003 0.045 0.021 0.000
H -1.282 -4.517 -3.106 0.000 0.000 0.000 -0.012 0.003 -0.014 0.000
H -0.573 -6.112 -2.773 0.000 0.000 0.000 0.001 -0.007 -0.008 0.000
H 0.437 -4.654 -2.662 0.000 0.000 0.000 0.006 0.002 -0.004 0.000
H -1.528 -4.709 1.298 0.000 0.000 0.000 0.007 0.003 -0.004 0.000
H -1.672 -2.566 2.527 0.000 0.000 0.000 0.000 -0.007 -0.004 0.000
H -1.977 -0.088 2.372 0.000 0.000 0.000 0.014 0.000 -0.006 0.000
H -0.681 1.853 2.116 0.000 0.000 0.000 0.006 -0.018 -0.013 0.000
H 1.125 0.239 0.197 0.000 0.000 0.000 0.014 -0.020 -0.008 0.000
H 2.248 2.282 -0.238 0.000 0.000 0.000 -0.006 0.018 0.004 0.000
H 3.085 4.614 0.070 0.056 -0.012 -0.093 -1.299 0.304 2.216 0.141
H 2.329 5.814 1.279 0.000 0.000 0.000 0.049 -0.016 -0.087 0.000
H 3.046 4.333 1.914 0.000 0.000 0.000 0.056 -0.022 -0.080 0.000
H 0.031 5.713 -0.437 0.000 0.000 0.000 0.003 0.025 0.004 0.000
H 0.969 4.534 -1.377 0.000 0.000 0.000 0.021 -0.001 0.006 0.000
H -0.691 4.163 -0.874 0.000 0.000 0.000 -0.013 -0.001 -0.001 0.000
H -0.614 -0.467 -1.044 0.000 0.000 0.000 -0.001 -0.003 0.005 0.000
H -0.455 -2.578 -2.257 0.000 0.000 0.000 0.001 -0.001 -0.012 0.000

Sum of the work: 0.141 eV. Energy above the relaxed shape: 0.157 eV

COC[C@@H](NCC(C)=O)C(=O)O:

25
positions, displacements, forces, work
C 2.762 -2.137 -1.149 -0.005 -0.004 0.008 1.474 -0.585 1.020 -0.002
O 1.618 -1.434 -1.326 0.047 -0.033 0.026 -2.807 1.709 -0.666 0.103
C 1.397 -0.309 -0.433 -0.047 0.018 -0.004 2.132 -1.740 0.107 0.066
C 0.127 0.385 -0.740 -0.019 -0.027 -0.005 0.411 1.413 -0.439 0.022
N -0.140 1.382 0.267 -0.024 -0.018 -0.028 0.281 -1.658 1.270 0.006
C -1.397 1.316 0.916 0.020 0.028 -0.001 -1.528 -1.440 0.209 0.036
C -1.543 0.069 1.837 0.007 -0.021 0.003 -1.132 2.033 -0.457 0.026
C -2.761 0.094 2.700 0.012 0.014 -0.015 -1.306 -1.424 -0.264 0.016
O -0.779 -0.840 1.834 -0.043 -0.035 -0.016 1.270 -1.223 -0.138 0.005
C 0.192 1.073 -2.100 0.027 -0.001 0.017 -0.385 -0.464 -1.318 0.016
O -0.193 2.183 -2.317 0.009 -0.023 -0.022 -0.136 0.737 0.485 0.014
O 0.633 0.332 -3.136 0.030 0.018 -0.015 0.170 -0.291 0.774 0.006
H 2.800 -2.547 -0.126 0.001 -0.006 0.020 0.081 -0.143 -0.240 0.002
H 2.753 -2.937 -1.878 -0.018 0.008 -0.001 0.189 -0.164 -0.004 0.002
H 3.652 -1.513 -1.273 0.010 -0.015 0.042 0.092 -0.028 -0.148 0.002
H 1.377 -0.712 0.571 -0.007 -0.008 -0.020 -0.165 0.139 0.332 0.003
H 2.275 0.322 -0.542 -0.026 -0.029 -0.025 0.020 0.481 0.122 0.009
H -0.619 -0.361 -0.780 0.026 -0.018 -0.018 -1.136 -0.769 -0.072 0.007
H -0.046 2.268 -0.100 0.016 -0.041 0.047 0.443 2.106 -1.178 0.067
H -2.265 1.202 0.196 -0.019 -0.017 0.002 0.536 0.191 0.491 0.006
H -1.625 2.203 1.518 -0.020 0.016 0.011 0.314 -0.070 -0.192 0.005
H -2.660 0.794 3.482 -0.028 -0.008 -0.038 0.320 0.957 0.915 0.026
H -3.678 0.393 2.155 -0.019 0.009 -0.002 0.563 -0.171 0.064 0.006
H -2.937 -0.896 3.171 -0.022 0.011 0.031 0.189 0.587 -0.439 0.006
H 0.984 -0.492 -2.753 0.021 0.022 -0.004 0.108 -0.182 -0.232 0.000

Sum of the work: 0.456 eV. Energy above the relaxed shape: 0.450 eV

C=CC[C@@H]1CC[C@H](Cc2ccccc2)C1=O:

34
positions, displacements, forces, work
C 0.345 -2.457 -2.814 0.009 -0.015 0.048 0.874 0.054 -2.955 0.067
C 0.478 -1.137 -3.052 0.003 -0.010 -0.025 -0.449 -0.189 1.568 0.019
C 0.122 -0.102 -1.990 -0.005 0.004 0.003 0.260 -1.095 0.154 0.003
C 1.346 0.698 -1.541 -0.010 -0.019 0.021 0.243 0.113 -0.221 0.005
C 2.386 -0.127 -0.790 -0.001 -0.026 -0.008 0.033 2.013 1.312 0.031
C 1.849 -0.052 0.703 -0.035 0.008 0.034 1.645 0.553 -1.539 0.053
C 1.348 1.391 0.839 -0.008 0.026 -0.003 0.909 -0.562 -0.121 0.011
C 0.281 1.603 1.873 -0.012 -0.004 -0.045 0.984 0.693 2.115 0.055
C -0.901 0.725 1.776 0.008 0.015 -0.007 -0.349 -1.721 0.680 0.017
C -1.948 1.032 0.946 0.013 -0.014 0.018 0.134 1.353 -0.820 0.016
C -3.027 0.196 0.783 0.023 0.001 0.008 -1.544 -1.255 -0.094 0.019
C -3.106 -1.025 1.487 0.000 -0.020 0.011 0.331 1.553 -0.478 0.018
C -2.045 -1.317 2.352 0.023 0.029 0.015 -2.152 -2.946 0.282 0.065
C -0.988 -0.515 2.504 -0.007 -0.022 0.018 1.503 3.035 -1.038 0.048
C 0.881 1.793 -0.555 -0.005 0.036 0.001 3.883 -6.263 0.984 0.122
O 0.255 2.692 -0.853 0.032 -0.040 -0.033 -3.871 5.795 -1.491 0.153
H -0.074 -2.903 -1.954 -0.012 -0.055 -0.013 -0.295 -0.042 0.942 0.003
H 0.618 -3.166 -3.649 0.013 -0.026 -0.008 -0.293 0.743 1.090 0.016
H 0.877 -0.738 -3.978 0.000 0.010 -0.017 0.016 -0.264 -0.045 0.001
H -0.611 0.577 -2.385 0.004 -0.016 0.001 -0.403 0.426 -0.141 0.004
H -0.325 -0.611 -1.112 -0.002 -0.016 0.012 0.096 0.184 -0.459 0.004
H 1.770 1.168 -2.417 0.002 -0.047 0.022 0.094 0.280 -0.287 0.010
H 3.377 0.399 -0.847 0.012 0.019 0.000 -0.789 -0.527 0.064 0.010
H 2.488 -1.101 -1.184 0.000 0.013 -0.019 0.118 -1.113 -0.232 0.005
H 2.651 -0.303 1.389 -0.011 0.005 0.000 -0.013 0.076 0.250 0.000
H 1.088 -0.776 0.805 0.017 0.000 0.005 -1.046 -0.642 0.263 0.008
H 2.237 2.033 1.035 0.033 0.003 -0.012 -0.564 -0.223 0.075 0.010
H 0.740 1.452 2.900 -0.007 -0.009 0.000 -0.414 0.253 -1.054 0.000
H 0.016 2.657 1.804 0.033 0.007 -0.047 -0.336 0.042 0.149 0.009
H -1.912 1.977 0.385 0.008 -0.001 0.004 -0.047 -0.453 0.255 -0.001
H -3.846 0.492 0.107 0.011 0.021 -0.004 0.513 -0.203 0.419 0.000
H -3.983 -1.653 1.390 -0.028 0.011 0.030 0.225 -0.074 0.035 0.003
H -2.110 -2.285 2.895 -0.002 -0.013 0.001 0.211 0.845 -0.281 0.006
H -0.167 -0.734 3.139 0.010 0.028 -0.022 0.493 -0.437 0.616 0.010

Sum of the work: 0.800 eV. Energy above the relaxed shape: 0.788 eV